Proton affinities of CON1CC(C)CC1=O (calculated, gas phase, 298.15 K, from a machine-learned potential, ±2 kJ/mol)

ion formed,atom,proton affinity (kJ/mol)
CON1CC(C)CC1=[OH+],O,899